Conformers (computed, isolated molecules, atoms numbered as in the SMILES, hydrogens last, machine-learned potential, ±0.004 eV)

C=C(C)NC(=O)NOC(C)=O:

| conformer | shape | relative energy (eV) |
| --- | --- | --- |
| 1 | C1-C2-N4-C5 0°; C2-N4-C5-O6 -1°; N4-C5-N7-O8 24°; C5-N7-O8-C9 110°; N7-O8-C9-C10 -179°; hydrogen bond N7-H···O11 2.06 Å | 0.000 |
| 2 | C1-C2-N4-C5 179°; C2-N4-C5-O6 0°; N4-C5-N7-O8 -24°; C5-N7-O8-C9 -110°; N7-O8-C9-C10 -178° | 0.022 |
| 3 | C1-C2-N4-C5 1°; C2-N4-C5-O6 -5°; N4-C5-N7-O8 180°; C5-N7-O8-C9 81°; N7-O8-C9-C10 -171° | 0.047 |
| 4 | C1-C2-N4-C5 -31°; C2-N4-C5-O6 -178°; N4-C5-N7-O8 -165°; C5-N7-O8-C9 71°; N7-O8-C9-C10 -171° | 0.077 |
| 5 | C1-C2-N4-C5 6°; C2-N4-C5-O6 0°; N4-C5-N7-O8 -22°; C5-N7-O8-C9 120°; N7-O8-C9-C10 4° | 0.108 |

Cc1ccc([C@@H]2C[C@H]2/C=C/[Si](C)(C)C)cc1:

| conformer | shape | relative energy (eV) |
| --- | --- | --- |
| 1 | C4-C5-C6-C7 -151°; C7-C8-C9-C10 -150°; C9-C10-Si11-C12 -4° | 0.000 |
| 2 | C4-C5-C6-C7 129°; C7-C8-C9-C10 -147°; C9-C10-Si11-C12 0° | 0.035 |
| 3 | C4-C5-C6-C7 -146°; C7-C8-C9-C10 86°; C9-C10-Si11-C12 -121° | 0.070 |
| 4 | C4-C5-C6-C7 -48°; C7-C8-C9-C10 36°; C9-C10-Si11-C12 5° | 0.092 |
| 5 | C4-C5-C6-C7 118°; C7-C8-C9-C10 -13°; C9-C10-Si11-C12 120° | 0.098 |

N#CC[C@@H]1O[C@@H]1c1ccc(N)cc1:

| conformer | shape | relative energy (eV) |
| --- | --- | --- |
| 1 | C2-C3-C4-O5 166°; O5-C6-C7-C8 7°; C9-C10-N11-H20 27° | 0.000 |
| 2 | C2-C3-C4-O5 -75°; O5-C6-C7-C8 -180°; C9-C10-N11-H20 -157° | 0.024 |
| 3 | C2-C3-C4-O5 -78°; O5-C6-C7-C8 1°; C9-C10-N11-H20 -158° | 0.027 |

N#CC[C@@H]1O[C@H]1c1ccc(N)cc1:

| conformer | shape | relative energy (eV) |
| --- | --- | --- |
| 1 | C2-C3-C4-O5 164°; O5-C6-C7-C8 -159°; C9-C10-N11-H20 -157° | 0.000 |
| 2 | C2-C3-C4-O5 -83°; O5-C6-C7-C8 19°; C9-C10-N11-H20 -156° | 0.021 |

C=C[C@@H](CN)C(=O)NCOC(C)=O:

| conformer | shape | relative energy (eV) |
| --- | --- | --- |
| 1 | C1-C2-C3-C4 116°; C2-C3-C4-N5 180°; C3-C4-N5-H20 57°; C2-C3-C6-O7 -100°; C3-C6-N8-C9 179° | 0.000 |
| 2 | C1-C2-C3-C4 -105°; C2-C3-C4-N5 59°; C3-C4-N5-H20 -58°; C2-C3-C6-O7 -112°; C3-C6-N8-C9 -169°; hydrogen bond N5-H···O7 2.29 Å | 0.000 |
| 3 | C1-C2-C3-C4 103°; C2-C3-C4-N5 -165°; C3-C4-N5-H20 71°; C2-C3-C6-O7 14°; C3-C6-N8-C9 -176°; hydrogen bond N8-H···N5 2.00 Å | 0.009 |
| 4 | C1-C2-C3-C4 16°; C2-C3-C4-N5 65°; C3-C4-N5-H20 -62°; C2-C3-C6-O7 70°; C3-C6-N8-C9 175°; hydrogen bond N8-H···N5 1.97 Å | 0.066 |
| 5 | C1-C2-C3-C4 107°; C2-C3-C4-N5 -179°; C3-C4-N5-H20 163°; C2-C3-C6-O7 -35°; C3-C6-N8-C9 165° | 0.078 |

CC(=O)C[C@@H](O)C(=O)Cc1ccncc1:

| conformer | shape | relative energy (eV) |
| --- | --- | --- |
| 1 | C1-C2-C4-C5 -153°; C2-C4-C5-O6 -64°; C4-C5-O6-H22 51°; C4-C5-C7-O8 13°; C5-C7-C9-C10 -63°; hydrogen bond O6-H···O3 1.97 Å | 0.000 |
| 2 | C1-C2-C4-C5 -160°; C2-C4-C5-O6 -64°; C4-C5-O6-H22 56°; C4-C5-C7-O8 24°; C5-C7-C9-C10 92°; hydrogen bond O6-H···O3 2.01 Å | 0.015 |
| 3 | C1-C2-C4-C5 119°; C2-C4-C5-O6 -64°; C4-C5-O6-H22 133°; C4-C5-C7-O8 -130°; C5-C7-C9-C10 53°; hydrogen bond O6-H···O8 1.97 Å | 0.053 |